Geometry of CC(=O)Nc1cc(C)oc1F, C7H8FNO2 (calculated, isolated molecules, Å, at the energy minimum)

19
CC(=O)Nc1cc(C)oc1F
C -1.0972 1.6219 -3.0735
C -1.0225 1.0251 -1.6897
O -1.9498 1.0768 -0.9064
N 0.1783 0.4465 -1.3843
C 0.4990 -0.1353 -0.1555
C -0.3016 -0.2983 1.0315
C 0.4783 -0.9337 1.9382
C 0.2562 -1.3934 3.3274
O 1.7228 -1.1843 1.4032
C 1.6869 -0.6919 0.1581
F 2.7911 -0.8281 -0.5514
H -0.9401 2.6967 -2.9978
H -0.3595 1.2070 -3.7573
H -2.0952 1.4533 -3.4658
H 0.8935 0.4415 -2.0889
H -1.3167 0.0246 1.1589
H 0.3709 -2.4737 3.4073
H 0.9592 -0.9255 4.0151
H -0.7535 -1.1291 3.6307

Rotational constants (GHz): 1.959, 0.703, 0.521